Conformers (computed, isolated molecules, atoms numbered as in the SMILES, hydrogens last, ±0.1 kcal/mol)

CCc1ccccc1[C@@H](CC)CC(=O)Nc1cccc(N)c1:

| conformer | shape | energy above the lowest (kcal/mol) |
| --- | --- | --- |
| 1 | C1-C2-C3-C4 -9°; C7-C8-C9-C10 -51°; C8-C9-C10-C11 -59°; C8-C9-C12-C13 67°; C9-C12-C13-O14 93° | 0.00 |
| 2 | C1-C2-C3-C4 -95°; C7-C8-C9-C10 -66°; C8-C9-C10-C11 -170°; C8-C9-C12-C13 69°; C9-C12-C13-O14 98° | 0.54 |
| 3 | C1-C2-C3-C4 -102°; C7-C8-C9-C10 -60°; C8-C9-C10-C11 -62°; C8-C9-C12-C13 166°; C9-C12-C13-O14 -49° | 2.10 |
| 4 | C1-C2-C3-C4 -4°; C7-C8-C9-C10 -46°; C8-C9-C10-C11 -61°; C8-C9-C12-C13 167°; C9-C12-C13-O14 -51° | 3.26 |
| 5 | C1-C2-C3-C4 -93°; C7-C8-C9-C10 -92°; C8-C9-C10-C11 65°; C8-C9-C12-C13 166°; C9-C12-C13-O14 -38° | 3.65 |

NCCOC(=O)[C@@H](O)CN:

| conformer | shape | energy above the lowest (kcal/mol) |
| --- | --- | --- |
| 1 | H11-N1-C2-C3 -179°; N1-C2-C3-O4 -63°; C2-C3-O4-C5 -86°; C3-O4-C5-O6 -2°; O4-C5-C7-O8 -180°; hydrogen bond O8-H···O6 2.05 Å | 0.00 |
| 2 | H11-N1-C2-C3 169°; N1-C2-C3-O4 53°; C2-C3-O4-C5 74°; C3-O4-C5-O6 6°; O4-C5-C7-O8 -12° | 0.20 |
| 3 | H11-N1-C2-C3 177°; N1-C2-C3-O4 65°; C2-C3-O4-C5 -175°; C3-O4-C5-O6 -1°; O4-C5-C7-O8 175°; hydrogen bond O8-H···O6 2.05 Å | 0.33 |
| 4 | H11-N1-C2-C3 60°; N1-C2-C3-O4 57°; C2-C3-O4-C5 -95°; C3-O4-C5-O6 -8°; O4-C5-C7-O8 171°; hydrogen bond O8-H···O6 2.05 Å | 0.72 |
| 5 | H11-N1-C2-C3 61°; N1-C2-C3-O4 178°; C2-C3-O4-C5 82°; C3-O4-C5-O6 1°; O4-C5-C7-O8 171°; hydrogen bond O8-H···O6 2.06 Å | 1.30 |

CC(C)(C)CCCc1nnco1:

| conformer | shape | energy above the lowest (kcal/mol) |
| --- | --- | --- |
| 1 | C1-C2-C5-C6 178°; C2-C5-C6-C7 177°; C5-C6-C7-C8 -62°; C6-C7-C8-N9 118° | 0.00 |
| 2 | C1-C2-C5-C6 -175°; C2-C5-C6-C7 -174°; C5-C6-C7-C8 64°; C6-C7-C8-N9 -117° | 0.03 |
| 3 | C1-C2-C5-C6 178°; C2-C5-C6-C7 178°; C5-C6-C7-C8 179°; C6-C7-C8-N9 111° | 0.23 |
| 4 | C1-C2-C5-C6 176°; C2-C5-C6-C7 176°; C5-C6-C7-C8 178°; C6-C7-C8-N9 -3° | 0.26 |
| 5 | C1-C2-C5-C6 -61°; C2-C5-C6-C7 179°; C5-C6-C7-C8 63°; C6-C7-C8-N9 77° | 0.68 |

O=C=C/C=C/c1ccncc1:

| conformer | shape | energy above the lowest (kcal/mol) |
| --- | --- | --- |
| 1 | C2-C3-C4-C5 -180°; C4-C5-C6-C7 -3° | 0.00 |
| 2 | C2-C3-C4-C5 0°; C4-C5-C6-C7 5° | 1.54 |

C=C/C=C(\C(=O)COC)C(F)F:

| conformer | shape | energy above the lowest (kcal/mol) |
| --- | --- | --- |
| 1 | C1-C2-C3-C4 179°; C3-C4-C5-O6 -30°; C4-C5-C7-O8 -30°; C5-C7-O8-C9 177°; C3-C4-C10-F11 22° | 0.00 |
| 2 | C1-C2-C3-C4 -179°; C3-C4-C5-O6 28°; C4-C5-C7-O8 177°; C5-C7-O8-C9 77°; C3-C4-C10-F11 114° | 0.62 |
| 3 | C1-C2-C3-C4 -179°; C3-C4-C5-O6 24°; C4-C5-C7-O8 -177°; C5-C7-O8-C9 -77°; C3-C4-C10-F11 -127° | 0.86 |
| 4 | C1-C2-C3-C4 180°; C3-C4-C5-O6 -22°; C4-C5-C7-O8 -179°; C5-C7-O8-C9 74°; C3-C4-C10-F11 119° | 1.97 |
| 5 | C1-C2-C3-C4 180°; C3-C4-C5-O6 39°; C4-C5-C7-O8 59°; C5-C7-O8-C9 -167°; C3-C4-C10-F11 114° | 2.02 |

CC(C)(Cl)CO:

| conformer | shape | energy above the lowest (kcal/mol) |
| --- | --- | --- |
| 1 | C1-C2-C5-O6 56°; C2-C5-O6-H15 60° | 0.00 |
| 2 | C1-C2-C5-O6 64°; C2-C5-O6-H15 -81° | 1.67 |
| 3 | C1-C2-C5-O6 -63°; C2-C5-O6-H15 -179° | 1.71 |
| 4 | C1-C2-C5-O6 -56°; C2-C5-O6-H15 69° | 3.25 |